Heats of reaction (computed, isolated molecules, 298.15 K, ±0.5 kcal/mol)

reaction: ΔH (kcal/mol); Gibbs energy of reaction (kcal/mol)
- ClC1CCC2CCC12 + [H][H] ⇌ CCC1CCC(Cl)C1: -31.6; -24.6
- ClC1CCC2CCC12 ⇌ C1=C2CCC2CC1 + Cl: 27.3; 16.3